Bond strengths of CC(C)c1ccnc(C2CC2)c1, computed (isolated molecules, 298.15 K, machine-learned potential, ±2 kJ/mol):

{"bond": "C-C", "radicals_formed": "[CH3] + C[CH]c1ccnc(C2CC2)c1", "bond_dissociation_enthalpy_kj_per_mol": 324}
{"bond": "C-H", "radicals_formed": "C[C](C)c1ccnc(C2CC2)c1 + [H]", "bond_dissociation_enthalpy_kj_per_mol": 364}
{"bond": "C-C", "radicals_formed": "C[CH]C + [c]1ccnc(C2CC2)c1", "bond_dissociation_enthalpy_kj_per_mol": 421}
{"bond": "C-H", "radicals_formed": "CC(C)c1ccnc([C]2CC2)c1 + [H]", "bond_dissociation_enthalpy_kj_per_mol": 424}
{"bond": "C-H", "radicals_formed": "[CH2]C(C)c1ccnc(C2CC2)c1 + [H]", "bond_dissociation_enthalpy_kj_per_mol": 425}
{"bond": "C-H", "radicals_formed": "CC(C)c1c[c]nc(C2CC2)c1 + [H]", "bond_dissociation_enthalpy_kj_per_mol": 448}
{"bond": "C-H", "radicals_formed": "CC(C)c1ccnc(C2[CH]C2)c1 + [H]", "bond_dissociation_enthalpy_kj_per_mol": 461}
{"bond": "C-C", "radicals_formed": "CC(C)c1c[c]ncc1 + [CH]1CC1", "bond_dissociation_enthalpy_kj_per_mol": 463}
{"bond": "C-H", "radicals_formed": "CC(C)c1[c]c(C2CC2)ncc1 + [H]", "bond_dissociation_enthalpy_kj_per_mol": 472}
{"bond": "C-H", "radicals_formed": "CC(C)c1[c]cnc(C2CC2)c1 + [H]", "bond_dissociation_enthalpy_kj_per_mol": 473}